# Bond lengths and angles (calculated, gas phase, atoms numbered as in the SMILES, hydrogens last)

## CN(C)[C@H]1CS[C@@]1(Br)[N+](=O)[O-]

| bond | length (Å) |
| --- | --- |
| C1-N2 | 1.459 |
| N2-C3 | 1.456 |
| N2-C4 | 1.437 |
| C4-C5 | 1.538 |
| C5-S6 | 1.830 |
| S6-C7 | 1.795 |
| C7-Br8 | 1.914 |
| C7-N9 | 1.547 |
| N9=O10 | 1.214 |
| N9-O11 | 1.215 |
| C7-C4 | 1.554 |

| angle | value (degrees) |
| --- | --- |
| C1-N2-C3 | 110.0 |
| C1-N2-C4 | 110.9 |
| C3-N2-C4 | 110.6 |
| N2-C4-C5 | 116.6 |
| N2-C4-C7 | 116.6 |
| C5-C4-C7 | 94.1 |
| C4-C5-S6 | 90.6 |
| C5-S6-C7 | 77.3 |
| S6-C7-Br8 | 115.8 |
| S6-C7-N9 | 112.9 |
| S6-C7-C4 | 91.4 |
| Br8-C7-N9 | 109.2 |
| Br8-C7-C4 | 118.1 |
| N9-C7-C4 | 108.4 |

## CN(C)[C@H]1CS[C@H]2[C@H](CC3CCCCC3)CCC[C@H]2C1

| bond | length (Å) |
| --- | --- |
| C1-N2 | 1.453 |
| N2-C3 | 1.451 |
| N2-C4 | 1.465 |
| C4-C5 | 1.531 |
| C5-S6 | 1.805 |
| S6-C7 | 1.816 |
| C7-C8 | 1.537 |
| C8-C9 | 1.536 |
| C9-C10 | 1.526 |
| C10-C11 | 1.542 |
| C11-C12 | 1.535 |
| C12-C13 | 1.523 |
| C13-C14 | 1.537 |
| C14-C15 | 1.535 |
| C8-C16 | 1.533 |
| C16-C17 | 1.523 |
| C17-C18 | 1.524 |
| C18-C19 | 1.531 |
| C19-C20 | 1.531 |
| C20-C4 | 1.525 |
| C19-C7 | 1.536 |
| C15-C10 | 1.525 |

| angle | value (degrees) |
| --- | --- |
| C1-N2-C3 | 110.0 |
| C1-N2-C4 | 114.9 |
| C3-N2-C4 | 112.4 |
| N2-C4-C5 | 114.4 |
| N2-C4-C20 | 110.6 |
| C5-C4-C20 | 111.0 |
| C4-C5-S6 | 111.8 |
| C5-S6-C7 | 98.8 |
| S6-C7-C8 | 114.6 |
| S6-C7-C19 | 110.4 |
| C8-C7-C19 | 112.8 |
| C7-C8-C9 | 113.0 |
| C7-C8-C16 | 108.6 |
| C9-C8-C16 | 110.9 |

## CN(C)[C@H]1CS[C@H]2[C@@H](CCC[C@@H]2CC2CCCCC2)C1

| bond | length (Å) |
| --- | --- |
| C1-N2 | 1.456 |
| N2-C3 | 1.456 |
| N2-C4 | 1.467 |
| C4-C5 | 1.523 |
| C5-S6 | 1.810 |
| S6-C7 | 1.830 |
| C7-C8 | 1.528 |
| C8-C9 | 1.528 |
| C9-C10 | 1.519 |
| C10-C11 | 1.521 |
| C11-C12 | 1.527 |
| C12-C13 | 1.530 |
| C13-C14 | 1.527 |
| C14-C15 | 1.528 |
| C15-C16 | 1.525 |
| C16-C17 | 1.525 |
| C17-C18 | 1.524 |
| C18-C19 | 1.526 |
| C8-C20 | 1.537 |
| C20-C4 | 1.536 |
| C12-C7 | 1.535 |
| C19-C14 | 1.528 |

| angle | value (degrees) |
| --- | --- |
| C1-N2-C3 | 107.8 |
| C1-N2-C4 | 112.3 |
| C3-N2-C4 | 110.4 |
| N2-C4-C5 | 113.2 |
| N2-C4-C20 | 111.3 |
| C5-C4-C20 | 108.5 |
| C4-C5-S6 | 113.3 |
| C5-S6-C7 | 100.6 |
| S6-C7-C8 | 109.8 |
| S6-C7-C12 | 107.5 |
| C8-C7-C12 | 113.2 |
| C7-C8-C9 | 111.1 |
| C7-C8-C20 | 113.1 |
| C9-C8-C20 | 108.5 |